# Conformers, calculated (isolated molecules, atoms numbered as in the SMILES, hydrogens last, ±0.4 kJ/mol)

## CC#C[C@H]1C[C@@H](N)CC[C@@H]1C(C)=O

conformer	shape	relative energy (kJ/mol)
1	C5-C6-N7-H21 -179°; C9-C10-C11-C12 123°; C3 on C4 equatorial; N7 on C6 equatorial; C11 on C10 equatorial	0.0
2	C5-C6-N7-H21 60°; C9-C10-C11-C12 122°; C3 on C4 equatorial; N7 on C6 equatorial; C11 on C10 equatorial	1.2
3	C5-C6-N7-H21 -61°; C9-C10-C11-C12 -84°; C3 on C4 equatorial; N7 on C6 equatorial; C11 on C10 equatorial	3.6
4	C5-C6-N7-H21 -56°; C9-C10-C11-C12 -83°; C3 on C4 equatorial; N7 on C6 equatorial; C11 on C10 equatorial	4.2
5	C5-C6-N7-H21 -53°; C9-C10-C11-C12 131°	24.2

## CC#C[C@H]1C[C@](NC(=O)COC)(C(=O)NB(O)O)CO1

conformer	shape	relative energy (kJ/mol)
1	C5-C6-N7-C8 174°; C6-N7-C8-O9 -15°; N7-C8-C10-O11 -24°; C8-C10-O11-C12 -81°; C5-C6-C13-O14 106°; hydrogen bond N15-H···O20 2.14 Å; hydrogen bond O18-H···O14 1.88 Å	0.0
2	C5-C6-N7-C8 174°; C6-N7-C8-O9 -15°; N7-C8-C10-O11 -24°; C8-C10-O11-C12 -80°; C5-C6-C13-O14 105°; hydrogen bond N15-H···O20 2.15 Å; hydrogen bond O18-H···O14 1.88 Å	0.0
3	C5-C6-N7-C8 175°; C6-N7-C8-O9 -15°; N7-C8-C10-O11 1°; C8-C10-O11-C12 -175°; C5-C6-C13-O14 106°; hydrogen bond N15-H···O20 2.15 Å; hydrogen bond O17-H···O14 1.87 Å	2.6
4	C5-C6-N7-C8 158°; C6-N7-C8-O9 2°; N7-C8-C10-O11 -18°; C8-C10-O11-C12 -83°; C5-C6-C13-O14 4°; hydrogen bond N15-H···O9 1.98 Å; hydrogen bond O18-H···O14 1.87 Å	4.9
5	C5-C6-N7-C8 -45°; C6-N7-C8-O9 -6°; N7-C8-C10-O11 -2°; C8-C10-O11-C12 177°; C5-C6-C13-O14 -107°; hydrogen bond N15-H···O9 1.92 Å; hydrogen bond O18-H···O14 1.87 Å	10.5

## CC#C[C@H]1C[C@](O)(C(C)(C)C)[C@H]2N[C@H](NC3CCCCC3)C[C@@H]12

conformer	shape	relative energy (kJ/mol)
1	C5-C6-O7-H30 122°; C5-C6-C8-C9 -176°; N13-C14-N15-C16 146°; C14-N15-C16-C17 61°; N15 on C16 equatorial; hydrogen bond O7-H···N13 1.84 Å	0.0
2	C5-C6-O7-H30 117°; C5-C6-C8-C9 -176°; N13-C14-N15-C16 79°; C14-N15-C16-C17 71°; N15 on C16 equatorial; hydrogen bond O7-H···N13 1.84 Å	0.6
3	C5-C6-O7-H30 114°; C5-C6-C8-C9 -54°; N13-C14-N15-C16 72°; C14-N15-C16-C17 61°; N15 on C16 equatorial; hydrogen bond O7-H···N13 1.84 Å	1.0
4	C5-C6-O7-H30 120°; C5-C6-C8-C9 -176°; N13-C14-N15-C16 169°; C14-N15-C16-C17 -43°; N15 on C16 equatorial; hydrogen bond O7-H···N13 1.84 Å	12.2
5	C5-C6-O7-H30 -180°; C5-C6-C8-C9 179°; N13-C14-N15-C16 64°; C14-N15-C16-C17 63°; N15 on C16 equatorial; hydrogen bond N13-H···O7 2.09 Å	16.5

## CC#C[C@H]1C[C@](O)(C(C)(C)C)[C@H]2N[C@@H](NC3CCCCC3)C[C@H]12

conformer	shape	relative energy (kJ/mol)
1	C5-C6-O7-H30 133°; C5-C6-C8-C9 -58°; N13-C14-N15-C16 176°; C14-N15-C16-C17 -180°; N15 on C16 axial; hydrogen bond O7-H···N13 2.15 Å	0.0
2	C5-C6-O7-H30 136°; C5-C6-C8-C9 -61°; N13-C14-N15-C16 -80°; C14-N15-C16-C17 -159°; N15 on C16 axial; hydrogen bond O7-H···N13 2.19 Å	1.2
3	C5-C6-O7-H30 136°; C5-C6-C8-C9 -60°; N13-C14-N15-C16 -55°; C14-N15-C16-C17 175°; hydrogen bond O7-H···N13 2.17 Å	16.2
4	C5-C6-O7-H30 134°; C5-C6-C8-C9 60°; N13-C14-N15-C16 -140°; C14-N15-C16-C17 -73°; hydrogen bond O7-H···N13 2.19 Å	22.1
5	C5-C6-O7-H30 -52°; C5-C6-C8-C9 61°; N13-C14-N15-C16 174°; C14-N15-C16-C17 -179°; N15 on C16 axial	22.5

## CC#C[C@H]1C[C@H]1O[C@H](Br)OC(F)(F)F

conformer	shape	relative energy (kJ/mol)
1	C5-C6-O7-C8 145°; C6-O7-C8-Br9 -167°; O7-C8-O10-C11 -139°; C8-O10-C11-F12 63°	0.0
2	C5-C6-O7-C8 145°; C6-O7-C8-Br9 -166°; O7-C8-O10-C11 -139°; C8-O10-C11-F12 63°	0.2
3	C5-C6-O7-C8 166°; C6-O7-C8-Br9 69°; O7-C8-O10-C11 -125°; C8-O10-C11-F12 58°	0.7
4	C5-C6-O7-C8 165°; C6-O7-C8-Br9 68°; O7-C8-O10-C11 -121°; C8-O10-C11-F12 56°	0.7

## CC#C[C@H]1C[C@H]1O[C@@H](Br)OC(F)(F)F

conformer	shape	relative energy (kJ/mol)
1	C5-C6-O7-C8 144°; C6-O7-C8-Br9 69°; O7-C8-O10-C11 92°; C8-O10-C11-F12 55°	0.0
2	C5-C6-O7-C8 146°; C6-O7-C8-Br9 67°; O7-C8-O10-C11 141°; C8-O10-C11-F12 -63°	0.1
3	C5-C6-O7-C8 145°; C6-O7-C8-Br9 71°; O7-C8-O10-C11 -38°; C8-O10-C11-F12 -44°	6.1
4	C5-C6-O7-C8 178°; C6-O7-C8-Br9 -58°; O7-C8-O10-C11 90°; C8-O10-C11-F12 -60°	7.9